Conformers (computed, gas phase, atoms numbered as in the SMILES, hydrogens last, ±0.004 eV)

C/C=N\OC(=O)C[Si](C)(C)C

conformer: shape, relative energy (eV)
1: C2-N3-O4-C5 -179°; N3-O4-C5-O6 179°; O4-C5-C7-Si8 -92°; C5-C7-Si8-C9 -61°, 0.000
2: C2-N3-O4-C5 175°; N3-O4-C5-O6 -6°; O4-C5-C7-Si8 -95°; C5-C7-Si8-C9 -64°, 0.006
3: C2-N3-O4-C5 179°; N3-O4-C5-O6 -3°; O4-C5-C7-Si8 -94°; C5-C7-Si8-C9 -64°, 0.017
4: C2-N3-O4-C5 -177°; N3-O4-C5-O6 -2°; O4-C5-C7-Si8 -92°; C5-C7-Si8-C9 -61°, 0.017
5: C2-N3-O4-C5 175°; N3-O4-C5-O6 -6°; O4-C5-C7-Si8 -97°; C5-C7-Si8-C9 -66°, 0.017

C/C=N/OC(=O)Cc1ccc(N)cc1

1: C2-N3-O4-C5 171°; N3-O4-C5-O6 177°; O4-C5-C7-C8 -74°; C5-C7-C8-C9 -55°; C10-C11-N12-H23 -155°, 0.000
2: C2-N3-O4-C5 174°; N3-O4-C5-O6 178°; O4-C5-C7-C8 -79°; C5-C7-C8-C9 -64°; C10-C11-N12-H23 27°, 0.003
3: C2-N3-O4-C5 180°; N3-O4-C5-O6 3°; O4-C5-C7-C8 88°; C5-C7-C8-C9 77°; C10-C11-N12-H23 -27°, 0.004
4: C2-N3-O4-C5 169°; N3-O4-C5-O6 -1°; O4-C5-C7-C8 84°; C5-C7-C8-C9 73°; C10-C11-N12-H23 -156°, 0.005

C/C=N\OC(=O)Cc1ccc(N)cc1

1: C2-N3-O4-C5 172°; N3-O4-C5-O6 177°; O4-C5-C7-C8 -76°; C5-C7-C8-C9 -60°; C10-C11-N12-H23 -27°, 0.000
2: C2-N3-O4-C5 173°; N3-O4-C5-O6 177°; O4-C5-C7-C8 -78°; C5-C7-C8-C9 117°; C10-C11-N12-H23 -27°, 0.003
3: C2-N3-O4-C5 -166°; N3-O4-C5-O6 1°; O4-C5-C7-C8 -73°; C5-C7-C8-C9 -69°; C10-C11-N12-H23 -155°, 0.007
4: C2-N3-O4-C5 -161°; N3-O4-C5-O6 3°; O4-C5-C7-C8 -67°; C5-C7-C8-C9 105°; C10-C11-N12-H23 28°, 0.008

CCC(=O)O/N=C/Br

1: C1-C2-C3-O4 0°; C2-C3-O5-N6 0°; C3-O5-N6-C7 180°, 0.000
2: C1-C2-C3-O4 -1°; C2-C3-O5-N6 -180°; C3-O5-N6-C7 -179°, 0.003
3: C1-C2-C3-O4 -96°; C2-C3-O5-N6 -176°; C3-O5-N6-C7 179°, 0.042
4: C1-C2-C3-O4 -100°; C2-C3-O5-N6 3°; C3-O5-N6-C7 179°, 0.045

CCC(=O)O/N=C\Br

1: C1-C2-C3-O4 0°; C2-C3-O5-N6 180°; C3-O5-N6-C7 179°, 0.000
2: C1-C2-C3-O4 0°; C2-C3-O5-N6 1°; C3-O5-N6-C7 180°, 0.033
3: C1-C2-C3-O4 -102°; C2-C3-O5-N6 -178°; C3-O5-N6-C7 178°, 0.036
4: C1-C2-C3-O4 -99°; C2-C3-O5-N6 3°; C3-O5-N6-C7 179°, 0.082

CCC(=O)O/N=C/C#N

1: C1-C2-C3-O4 0°; C2-C3-O5-N6 0°; C3-O5-N6-C7 180°, 0.000
2: C1-C2-C3-O4 -2°; C2-C3-O5-N6 180°; C3-O5-N6-C7 180°, 0.004
3: C1-C2-C3-O4 -98°; C2-C3-O5-N6 -177°; C3-O5-N6-C7 180°, 0.045
4: C1-C2-C3-O4 -99°; C2-C3-O5-N6 3°; C3-O5-N6-C7 180°, 0.047